Reaction enthalpies from bond strengths (calculated, gas phase, 298.15 K, bond dissociation enthalpies in kJ/mol, ±2 kJ/mol)

O=C1OC([N+](=O)[O-])CC1CO + hydrogen peroxide (OO) -> O=C1OC([N+](=O)[O-])CC1O + OCO; broken C-C in O=C1OC([N+](=O)[O-])CC1CO 353.9, O-O in hydrogen peroxide (OO) 209.5; formed C-O in O=C1OC([N+](=O)[O-])CC1O 374.5, C-O in OCO 412.8; ΔH 563.4 - 787.3 = -223.9 kJ/mol